Conformers (computed, isolated molecules, atoms numbered as in the SMILES, hydrogens last, ±0.1 kcal/mol)

C[C@H](c1cccc2ccccc12)[N+](=O)[O-]:

| conformer | shape | ΔE (kcal/mol) |
| --- | --- | --- |
| 1 | C1-C2-C3-C4 -12°; C1-C2-N13-O14 -106° | 0.00 |
| 2 | C1-C2-C3-C4 111°; C1-C2-N13-O14 3° | 0.89 |

CCSSCO:

| conformer | shape | ΔE (kcal/mol) |
| --- | --- | --- |
| 1 | C1-C2-S3-S4 67°; C2-S3-S4-C5 86°; S3-S4-C5-O6 60°; S4-C5-O6-H14 -57° | 0.00 |
| 2 | C1-C2-S3-S4 -70°; C2-S3-S4-C5 -96°; S3-S4-C5-O6 56°; S4-C5-O6-H14 -68° | 0.16 |
| 3 | C1-C2-S3-S4 62°; C2-S3-S4-C5 83°; S3-S4-C5-O6 -73°; S4-C5-O6-H14 -59° | 0.25 |
| 4 | C1-C2-S3-S4 -63°; C2-S3-S4-C5 96°; S3-S4-C5-O6 59°; S4-C5-O6-H14 -60° | 0.31 |
| 5 | C1-C2-S3-S4 -173°; C2-S3-S4-C5 -83°; S3-S4-C5-O6 72°; S4-C5-O6-H14 58° | 0.66 |

CC[C@H]1CC[C@@H](c2ccncc2)C1=O:

| conformer | shape | ΔE (kcal/mol) |
| --- | --- | --- |
| 1 | C1-C2-C3-C4 64°; C5-C6-C7-C8 5° | 0.00 |
| 2 | C1-C2-C3-C4 -59°; C5-C6-C7-C8 4° | 0.08 |
| 3 | C1-C2-C3-C4 74°; C5-C6-C7-C8 -1° | 0.51 |
| 4 | C1-C2-C3-C4 65°; C5-C6-C7-C8 -71° | 0.72 |
| 5 | C1-C2-C3-C4 166°; C5-C6-C7-C8 5° | 0.82 |

C#CCC[C@H](O)c1ccc([N+](=O)[O-])cc1:

| conformer | shape | ΔE (kcal/mol) |
| --- | --- | --- |
| 1 | C2-C3-C4-C5 -64°; C3-C4-C5-O6 -62°; C4-C5-O6-H22 172°; C4-C5-C7-C8 -90°; C9-C10-N11-O12 178° | 0.00 |
| 2 | C2-C3-C4-C5 59°; C3-C4-C5-O6 -180°; C4-C5-O6-H22 176°; C4-C5-C7-C8 -100°; C9-C10-N11-O12 176° | 0.15 |
| 3 | C2-C3-C4-C5 -179°; C3-C4-C5-O6 -61°; C4-C5-O6-H22 177°; C4-C5-C7-C8 -95°; C9-C10-N11-O12 180° | 0.95 |
| 4 | C2-C3-C4-C5 59°; C3-C4-C5-O6 -179°; C4-C5-O6-H22 59°; C4-C5-C7-C8 -94°; C9-C10-N11-O12 179° | 0.98 |
| 5 | C2-C3-C4-C5 -178°; C3-C4-C5-O6 60°; C4-C5-O6-H22 174°; C4-C5-C7-C8 -81°; C9-C10-N11-O12 -1° | 1.36 |